**Bond lengths and angles, calculated (gas phase, atoms numbered as in the SMILES, hydrogens last)**

C[C@@H](Oc1cnc(F)nn1)O[C@@]1(/C=N/c2ncsn2)CCCCO1:

bond: length (Å)
- C1-C2: 1.502
- C2-O3: 1.452
- O3-C4: 1.336
- C4:C5: 1.415
- C5:N6: 1.308
- N6:C7: 1.338
- C7-F8: 1.320
- C7:N9: 1.301
- N9:N10: 1.351
- C2-O11: 1.388
- O11-C12: 1.429
- C12-C13: 1.512
- C13=N14: 1.271
- N14-C15: 1.398
- C15:N16: 1.374
- N16:C17: 1.306
- C17:S18: 1.703
- S18:N19: 1.641
- C12-C20: 1.519
- C20-C21: 1.523
- C21-C22: 1.535
- C22-C23: 1.527
- C23-O24: 1.429
- N10:C4: 1.311
- O24-C12: 1.406
- N19:C15: 1.315
- C1-H25: 1.088
- C1-H26: 1.088
- C1-H27: 1.088
- C2-H28: 1.088
- C5-H29: 1.081
- C13-H30: 1.091
- C17-H31: 1.080
- C20-H32: 1.087
- C20-H33: 1.090
- C21-H34: 1.088
- C21-H35: 1.090
- C22-H36: 1.089
- C22-H37: 1.091
- C23-H38: 1.086
- C23-H39: 1.092

angle: value (degrees)
- C1-C2-O3: 109.4
- C1-C2-O11: 109.2
- O3-C2-O11: 106.0
- C2-O3-C4: 117.8
- O3-C4-C5: 116.7
- O3-C4-N10: 121.4
- C5-C4-N10: 121.9
- C4-C5-N6: 120.1
- C5-N6-C7: 113.8
- N6-C7-F8: 114.8
- N6-C7-N9: 129.3
- F8-C7-N9: 115.9
- C7-N9-N10: 116.9
- N9-N10-C4: 118.1

C[C@@H](Oc1cnc(F)nn1)O[C@@]1(/C=N\c2ncsn2)CCCCO1:

bond: length (Å)
- C1-C2: 1.501
- C2-O3: 1.444
- O3-C4: 1.344
- C4:C5: 1.411
- C5:N6: 1.310
- N6:C7: 1.333
- C7-F8: 1.321
- C7:N9: 1.305
- N9:N10: 1.345
- C2-O11: 1.397
- O11-C12: 1.427
- C12-C13: 1.522
- C13=N14: 1.266
- N14-C15: 1.397
- C15:N16: 1.370
- N16:C17: 1.305
- C17:S18: 1.704
- S18:N19: 1.649
- C12-C20: 1.530
- C20-C21: 1.523
- C21-C22: 1.536
- C22-C23: 1.525
- C23-O24: 1.430
- N10:C4: 1.311
- O24-C12: 1.391
- N19:C15: 1.312
- C1-H25: 1.088
- C1-H26: 1.088
- C1-H27: 1.088
- C2-H28: 1.086
- C5-H29: 1.081
- C13-H30: 1.088
- C17-H31: 1.079
- C20-H32: 1.090
- C20-H33: 1.091
- C21-H34: 1.091
- C21-H35: 1.088
- C22-H36: 1.089
- C22-H37: 1.091
- C23-H38: 1.086
- C23-H39: 1.093

angle: value (degrees)
- C1-C2-O3: 109.5
- C1-C2-O11: 108.5
- O3-C2-O11: 107.3
- C2-O3-C4: 117.7
- O3-C4-C5: 117.1
- O3-C4-N10: 120.8
- C5-C4-N10: 122.0
- C4-C5-N6: 119.9
- C5-N6-C7: 113.7
- N6-C7-F8: 115.1
- N6-C7-N9: 129.4
- F8-C7-N9: 115.5
- C7-N9-N10: 116.7
- N9-N10-C4: 118.1

C[C@@H](Oc1cnccn1)[Si](C)(C)C:

bond: length (Å)
- C1-C2: 1.519
- C2-O3: 1.454
- O3-C4: 1.341
- C4:C5: 1.410
- C5:N6: 1.318
- N6:C7: 1.346
- C7:C8: 1.378
- C8:N9: 1.345
- C2-Si10: 1.895
- Si10-C11: 1.868
- Si10-C12: 1.865
- Si10-C13: 1.864
- N9:C4: 1.316
- C1-H14: 1.089
- C1-H15: 1.090
- C1-H16: 1.091
- C2-H17: 1.093
- C5-H18: 1.082
- C7-H19: 1.080
- C8-H20: 1.081
- C11-H21: 1.091
- C11-H22: 1.091
- C11-H23: 1.091
- C12-H24: 1.091
- C12-H25: 1.090
- C12-H26: 1.091
- C13-H27: 1.091
- C13-H28: 1.090
- C13-H29: 1.091

angle: value (degrees)
- C1-C2-O3: 109.8
- C1-C2-Si10: 115.1
- O3-C2-Si10: 105.1
- C2-O3-C4: 118.0
- O3-C4-C5: 116.4
- O3-C4-N9: 121.3
- C5-C4-N9: 122.3
- C4-C5-N6: 121.5
- C5-N6-C7: 116.5
- N6-C7-C8: 121.5
- C7-C8-N9: 122.4
- C8-N9-C4: 115.8
- C2-Si10-C11: 107.9
- C2-Si10-C12: 108.9